Conformers (computed, isolated molecules, atoms numbered as in the SMILES, hydrogens last, ±0.004 eV)

CN(c1cnnnc1)[C@H]1CN[C@@H]2[C@@H]1NCN2Cc1ncncn1

{"conformer": "1", "shape": "C1-N2-C3-C4 175°; C1-N2-C9-C10 -74°; C15-N16-C17-C18 -163°; N16-C17-C18-N19 101°", "energy_above_the_lowest_ev": 0.000}
{"conformer": "2", "shape": "C1-N2-C3-C4 1°; C1-N2-C9-C10 -68°; C15-N16-C17-C18 63°; N16-C17-C18-N19 169°", "energy_above_the_lowest_ev": 0.004}
{"conformer": "3", "shape": "C1-N2-C3-C4 -159°; C1-N2-C9-C10 -44°; C15-N16-C17-C18 -78°; N16-C17-C18-N19 -102°", "energy_above_the_lowest_ev": 0.010}
{"conformer": "4", "shape": "C1-N2-C3-C4 -159°; C1-N2-C9-C10 -45°; C15-N16-C17-C18 177°; N16-C17-C18-N19 62°", "energy_above_the_lowest_ev": 0.019}
{"conformer": "5", "shape": "C1-N2-C3-C4 172°; C1-N2-C9-C10 -78°; C15-N16-C17-C18 71°; N16-C17-C18-N19 -90°", "energy_above_the_lowest_ev": 0.038}

S=C(CC1CCC1)[C@H]1CO1

{"conformer": "1", "shape": "S1-C2-C3-C4 77°; C2-C3-C4-C5 174°; S1-C2-C8-C9 131°", "energy_above_the_lowest_ev": 0.000}
{"conformer": "2", "shape": "S1-C2-C3-C4 96°; C2-C3-C4-C5 -75°; S1-C2-C8-C9 126°", "energy_above_the_lowest_ev": 0.019}
{"conformer": "3", "shape": "S1-C2-C3-C4 88°; C2-C3-C4-C5 45°; S1-C2-C8-C9 126°", "energy_above_the_lowest_ev": 0.040}
{"conformer": "4", "shape": "S1-C2-C3-C4 -105°; C2-C3-C4-C5 164°; S1-C2-C8-C9 112°", "energy_above_the_lowest_ev": 0.051}
{"conformer": "5", "shape": "S1-C2-C3-C4 -107°; C2-C3-C4-C5 163°; S1-C2-C8-C9 112°", "energy_above_the_lowest_ev": 0.085}

C#CCC1=C[C@H](CO)C1

{"conformer": "1", "shape": "C2-C3-C4-C5 125°; C5-C6-C7-O8 -52°; C6-C7-O8-H17 42°", "energy_above_the_lowest_ev": 0.000}
{"conformer": "2", "shape": "C2-C3-C4-C5 -122°; C5-C6-C7-O8 -52°; C6-C7-O8-H17 47°", "energy_above_the_lowest_ev": 0.000}
{"conformer": "3", "shape": "C2-C3-C4-C5 126°; C5-C6-C7-O8 -172°; C6-C7-O8-H17 61°", "energy_above_the_lowest_ev": 0.015}
{"conformer": "4", "shape": "C2-C3-C4-C5 126°; C5-C6-C7-O8 71°; C6-C7-O8-H17 -179°", "energy_above_the_lowest_ev": 0.026}
{"conformer": "5", "shape": "C2-C3-C4-C5 124°; C5-C6-C7-O8 68°; C6-C7-O8-H17 65°", "energy_above_the_lowest_ev": 0.033}